# Geometry, computed (isolated molecules, Å, at the energy minimum)

## C#Cc1cc(C(F)F)no1, C6H3F2NO

13
C#Cc1cc(C(F)F)no1 C6H3F2NO
F -0.3520 3.0904 -0.0846
O 0.7361 -0.9708 -1.1551
C -0.8088 -2.3882 -0.0595
C 0.5148 0.9311 -0.1902
F 1.1766 2.5337 1.3644
C -1.3214 -3.4704 0.0741
C 0.7861 2.3710 0.0761
C -0.4032 0.0643 0.4497
C -0.2151 -1.1126 -0.2016
H 1.5546 2.7696 -0.5813
H -1.0842 0.2759 1.2518
H -1.7728 -4.4245 0.1922
N 1.1895 0.3306 -1.1362

Rotational constants (GHz): 3.680, 0.698, 0.655

## C=C/C=C/C(=O)SC, C6H8OS

16
C=C/C=C/C(=O)SC C6H8OS
C 0.3250 -0.4521 -0.2828
H -0.6218 -0.4813 1.5750
H 0.9218 -0.9655 -1.0267
C 0.3469 -2.4013 1.2210
H 0.0890 3.6436 -3.0325
S 0.5109 1.5124 -2.1339
O -0.7671 1.6198 0.1624
H 0.9400 -2.9566 0.5041
H 0.1871 3.7168 -1.2545
C -0.1999 3.1613 -2.1028
H -1.2811 3.0960 -2.0325
C -0.0261 -1.0475 0.8676
H 0.2789 -3.9812 2.6242
H -0.6025 -2.4282 3.1040
C -0.0105 -2.9705 2.3791
C -0.0907 0.9343 -0.5719

Rotational constants (GHz): 6.549, 0.666, 0.607

## C=C/C=C\C(=O)SC, C6H8OS

16
C=C/C=C\C(=O)SC C6H8OS
O -1.1524 0.2175 0.5080
C -1.9373 -1.4371 2.6097
H 1.7245 -1.3805 0.2669
H 2.3572 0.0427 -1.5099
C 1.0315 -0.6123 -0.0511
C -0.2419 -0.5610 0.6916
H 0.5190 2.8313 -3.0783
H -2.6907 -1.5557 1.8373
S -0.3122 -1.8157 1.9461
C 0.6037 1.2866 -1.6363
H -1.9558 -0.4176 2.9821
H -0.3766 1.4779 -1.2276
C 1.0904 2.0248 -2.6436
H 2.0740 1.8325 -3.0524
H -2.1149 -2.1378 3.4207
C 1.3816 0.2045 -1.0632

Rotational constants (GHz): 5.588, 0.772, 0.681